## Computed geometry (isolated molecules, Å, at the energy minimum)

53
C17H30ClF3NP
C 0.7212 -0.6673 1.4254
C 1.3638 1.9507 -2.4205
C 1.5859 -0.7343 2.6869
H -1.2826 -0.3352 -0.2347
H 1.8099 2.8089 -2.9262
H 2.1693 4.0030 -0.8205
H 2.6326 -0.5627 2.4352
H -0.1142 -0.6958 -2.9142
C -3.2108 1.5832 -0.7328
C 0.6666 -2.8978 2.2494
H 1.2801 0.0130 3.4173
F 1.7946 -1.5427 5.3560
H 1.4772 3.4269 0.6935
C -3.1091 -0.6910 -2.2992
H 2.7227 2.4820 -0.1358
F 0.8742 -3.4546 4.9074
H 1.1150 -0.6560 -1.6933
H -1.1674 -2.6189 -1.9496
H -3.2350 -1.2482 -1.3680
H -2.6220 -1.3264 -3.0366
H -2.7972 2.5245 -0.3771
C 0.9754 -2.1824 4.5227
H 0.1758 4.3337 -1.8858
H 0.5555 -2.9040 -1.9384
H 0.6118 1.5280 -3.0854
C 1.8460 3.1103 -0.2843
C 0.0521 -0.8311 -1.8418
H 1.6321 1.2191 1.2252
H -0.3171 -0.5039 1.7388
P -2.1613 0.8674 -2.0633
H 2.0085 0.1490 -0.0875
H -4.2033 1.7836 -1.1361
C -0.2315 -2.2937 -1.4938
F -0.2559 -1.6350 4.7262
C -0.7609 0.2023 -1.0329
C -0.3306 -2.6296 -0.0089
H 1.0684 -3.9037 2.1605
H -3.3090 0.8960 0.1108
H -1.2756 -2.2663 0.4046
Cl 2.3850 -2.4855 0.2138
C 0.7615 -2.1323 0.9317
H 2.1524 1.2129 -2.2697
C 0.1180 1.2360 -0.2776
C -0.3020 3.4837 -1.3962
H -0.3642 -3.7185 0.0805
H -0.5424 1.7173 0.4556
H -0.3912 -2.9605 2.5283
H -4.0939 -0.4305 -2.6872
C 0.7493 2.4093 -1.0975
C 1.1881 0.4929 0.5451
H -1.0861 3.1270 -2.0606
H -0.7583 3.8462 -0.4729
N 1.4284 -2.0995 3.2134

Structure: CP(C)[C@H]1CCC[C@]2(Cl)CN(C(F)(F)F)C[C@H]2C[C@H]1C(C)(C)C